# Acidities of CS(=O)(=O)c1nc(CN)cs1, calculated (isolated molecules, 298.15 K, ±0.5 kcal/mol)

ion formed,atom,deprotonation enthalpy (kcal/mol)
[CH2-]S(=O)(=O)c1nc(CN)cs1,C,357.0
CS(=O)(=O)c1nc(C[NH-])cs1,N,378.8